**Conformers of CC(=O)NC[C@@H](CO)CF (computed, gas phase, atoms numbered as in the SMILES, hydrogens last, machine-learned potential, ±0.4 kJ/mol)**

conformer: shape, energy above the lowest (kJ/mol)
- 1: C1-C2-N4-C5 -175°; C2-N4-C5-C6 93°; N4-C5-C6-C7 -57°; C5-C6-C7-O8 -59°; C6-C7-O8-H20 78°; hydrogen bond O8-H···O3 1.89 Å, 0.00
- 2: C1-C2-N4-C5 -179°; C2-N4-C5-C6 -93°; N4-C5-C6-C7 -49°; C5-C6-C7-O8 -47°; C6-C7-O8-H20 -166°, 15.74
- 3: C1-C2-N4-C5 -175°; C2-N4-C5-C6 -75°; N4-C5-C6-C7 175°; C5-C6-C7-O8 54°; C6-C7-O8-H20 55°, 15.87
- 4: C1-C2-N4-C5 -177°; C2-N4-C5-C6 -76°; N4-C5-C6-C7 173°; C5-C6-C7-O8 -57°; C6-C7-O8-H20 -55°, 19.26
- 5: C1-C2-N4-C5 176°; C2-N4-C5-C6 95°; N4-C5-C6-C7 -67°; C5-C6-C7-O8 -177°; C6-C7-O8-H20 74°, 19.70